# Electron affinities of radicals (calculated, isolated molecules, 298.15 K, ±2 kJ/mol)

radical: anion, electron affinity (kJ/mol)
CC(=O)COP([O])(=O)OP(=O)(O)O: CC(=O)COP(=O)([O-])OP(=O)(O)O, 513.2
CC(=O)COP(=O)(O)OP([O])(=O)O: CC(=O)COP(=O)(O)OP(=O)([O-])O, 497.8
CP(C)[CH]C(=O)C=CO: CP(C)[CH-]C(=O)C=CO, 265.2
CP(C)CC(=O)C=C[O]: CP(C)CC(=O)C=C[O-], 291.8
C=CC([S])CC(C=C)C(C)=O: C=CC([S-])CC(C=C)C(C)=O, 251.7
C=C[C](CC(S)C=C)C(C)=O: C=C[C-](CC(S)C=C)C(C)=O, 185.4
[CH2]C(=O)C(C=C)CC(S)C=C: C=CC(S)CC(C=C)C([CH2-])=O, 213.7
C=CC1CCC([S])C(CC)C1: C=CC1CCC([S-])C(CC)C1, 214.5
[C]#Cc1ccc(C=C)cc1: [C-]#Cc1ccc(C=C)cc1, 312.6
[O]CCC(F)(F)F: [O-]CCC(F)(F)F, 217.0
[CH2]C(=O)C=C=CC=C: C=CC=C=CC([CH2-])=O, 194.8
[CH2]S(=O)(=O)C1CCC(F)C1=O: [CH2-]S(=O)(=O)C1CCC(F)C1=O, 260.9
CS(=O)(=O)[C]1CCC(F)C1=O: CS(=O)(=O)[C-]1CCC(F)C1=O, 308.4
CS(=O)(=O)C1CC[C](F)C1=O: CS(=O)(=O)C1CC[C-](F)C1=O, 231.0
CC1=CC=C(N(C)C)[N]1: Cc1ccc(N(C)C)[n-]1, 134.9